Calculated acidities of CS(=O)(=O)N1CCN(N)CC1 (gas phase, 298.15 K, from a machine-learned potential, ±0.5 kcal/mol):

ion formed: atom; deprotonation enthalpy (kcal/mol)
[CH2-]S(=O)(=O)N1CCN(N)CC1: C; 364.2
CS(=O)(=O)N1CCN([NH-])CC1: N; 382.0